## Computed conformers of CN(C)/C=C/OCCF (isolated molecules, atoms numbered as in the SMILES, hydrogens last, ±0.4 kJ/mol)

conformer,shape,ΔE (kJ/mol)
1,C1-N2-C4-C5 -136°; C4-C5-O6-C7 -3°; C5-O6-C7-C8 -180°; O6-C7-C8-F9 -72°,0.0
2,C1-N2-C4-C5 142°; C4-C5-O6-C7 135°; C5-O6-C7-C8 -73°; O6-C7-C8-F9 -67°,3.0
3,C1-N2-C4-C5 -138°; C4-C5-O6-C7 140°; C5-O6-C7-C8 85°; O6-C7-C8-F9 -72°,4.2
4,C1-N2-C4-C5 137°; C4-C5-O6-C7 -139°; C5-O6-C7-C8 -175°; O6-C7-C8-F9 179°,4.8
5,C1-N2-C4-C5 139°; C4-C5-O6-C7 -135°; C5-O6-C7-C8 78°; O6-C7-C8-F9 -180°,5.4